**Calculated proton affinities (gas phase, 298.15 K, ±2 kJ/mol)**

O=C(O)CCCCC[N+](=O)[O-]:

ion formed: atom | proton affinity (kJ/mol)
O=[N+]([O-])CCCCCC(O)=[OH+]: O | 850
O=C([OH2+])CCCCC[N+](=O)[O-]: O | 791

CCC#CCSC:

CCC#CC[SH+]C: S | 846

CN(C)C(CN)C(=O)NCC1CC1:

C[NH+](C)C(CN)C(=O)NCC1CC1: N | 995
CN(C)C(C[NH3+])C(=O)NCC1CC1: N | 987
CN(C)C(CN)C(=[OH+])NCC1CC1: O | 974

COC(CCN)OC:

COC(CC[NH3+])OC: N | 969

CCc1cnc2cc(SC)c3cccc(C(C)(C)C)c3c2n1:

CCc1cnc2cc(SC)c3cccc(C(C)(C)C)c3c2[nH+]1: N | 959
CCc1c[nH+]c2cc(SC)c3cccc(C(C)(C)C)c3c2n1: N | 958
CCc1cnc2cc([SH+]C)c3cccc(C(C)(C)C)c3c2n1: S | 849

CC(C)c1nccnn1:

CC(C)c1nccn[nH+]1: N | 908
CC(C)c1ncc[nH+]n1: N | 886
CC(C)c1nncc[nH+]1: N | 862

COc1cc2ccc(N(C)C)cc2o1:

COc1cc2ccc([NH+](C)C)cc2o1: N | 964
C[OH+]c1cc2ccc(N(C)C)cc2o1: O | 773

CCC1CCCC(C(C)(C)C)O1:

CCC1CCCC(C(C)(C)C)[OH+]1: O | 871